A relaxed molecule: calculated positions (Å); atoms in no particular order

| atom | x (Å) | y (Å) | z (Å) |
| --- | --- | --- | --- |
| C1 | -0.036 | 0.972 | 1.459 |
| C2 | 2.020 | 0.519 | 0.304 |
| H3 | -3.244 | -3.156 | -1.513 |
| C4 | -2.333 | -1.544 | -1.723 |
| F5 | -0.172 | -1.220 | -2.518 |
| C6 | 2.631 | 0.198 | 1.514 |
| H7 | 3.668 | -0.108 | 1.529 |
| C8 | 0.569 | 0.651 | 2.666 |
| H9 | -0.275 | 2.321 | -1.021 |
| C10 | -0.998 | -0.884 | -1.416 |
| H11 | -1.078 | 1.263 | 1.430 |
| H12 | 2.377 | 0.014 | 3.636 |
| C13 | 0.028 | 1.274 | -1.039 |
| C14 | 0.687 | 0.912 | 0.267 |
| H15 | -1.779 | 0.858 | -1.986 |
| N16 | -1.184 | 0.488 | -1.258 |
| C17 | 1.907 | 0.265 | 2.696 |
| H18 | 0.000 | 0.703 | 3.583 |
| O19 | -3.211 | -1.019 | -2.351 |
| H20 | 2.583 | 0.457 | -0.619 |
| H21 | 0.748 | 1.152 | -1.853 |
| H22 | -0.513 | -1.325 | -0.548 |
| O23 | -2.392 | -2.790 | -1.238 |

Bonds of each atom but hydrogen, with their lengths:
C1: C8 1.388, H11 1.082, C14 1.395
C2: C6 1.393, C14 1.390, H20 1.083
C4: C10 1.521, O19 1.200, O23 1.338
F5: C10 1.418
C6: C2 1.393, H7 1.081, C17 1.388
C8: C1 1.388, C17 1.393, H18 1.080
C10: C4 1.521, F5 1.418, N16 1.394, H22 1.088
C13: H9 1.090, C14 1.507, N16 1.461, H21 1.094
C14: C1 1.395, C2 1.390, C13 1.507
N16: C10 1.394, C13 1.461, H15 1.010
C17: C6 1.388, C8 1.393, H12 1.081
O19: C4 1.200
O23: H3 0.967, C4 1.338

Double bond: C4=O19
Aromatic bonds: C1:C8, C1:C14, C2:C6, C2:C14, C6:C17, C8:C17

SMILES: O=C(O)[C@@H](F)NCc1ccccc1

Atoms in the order of the SMILES: O19, C4, O23, C10, F5, N16, C13, C14, C2, C6, C17, C8, C1